Calculated bond strengths (gas phase, 298.15 K, machine-learned potential, ±2 kJ/mol)

C#Cc1cocc1N:

| bond | radicals formed | bond dissociation enthalpy (kJ/mol) |
| --- | --- | --- |
| C-C | [C]#C + Nc1[c]coc1 | 620.2 |
| C-H | [C]#Cc1cocc1N + hydrogen atom ([H]) | 532.3 |
| C-H | C#Cc1co[c]c1N + hydrogen atom ([H]) | 506.4 |
| C-H | C#Cc1[c]occ1N + hydrogen atom ([H]) | 502.6 |
| C-N | C#Cc1[c]coc1 + amino radical ([NH2]) | 457.4 |
| N-H | C#Cc1cocc1[NH] + hydrogen atom ([H]) | 366.8 |

N#Cc1cccc(Cc2ccccc2)n1:

| bond | radicals formed | bond dissociation enthalpy (kJ/mol) |
| --- | --- | --- |
| C-C | [C]#N + [c]1cccc(Cc2ccccc2)n1 | 528.9 |
| C-H | N#Cc1[c]ccc(Cc2ccccc2)n1 + hydrogen atom ([H]) | 480.6 |
| C-H | N#Cc1cc[c]c(Cc2ccccc2)n1 + hydrogen atom ([H]) | 475.0 |
| C-H | N#Cc1cccc(Cc2cc[c]cc2)n1 + hydrogen atom ([H]) | 472.6 |
| C-H | N#Cc1c[c]cc(Cc2ccccc2)n1 + hydrogen atom ([H]) | 471.8 |
| C-H | N#Cc1cccc(Cc2c[c]ccc2)n1 + hydrogen atom ([H]) | 471.2 |
| C-H | N#Cc1cccc(Cc2[c]cccc2)n1 + hydrogen atom ([H]) | 470.7 |
| C-C | [CH2]c1cccc(C#N)n1 + phenyl radical ([c]1ccccc1) | 386.7 |
| C-C | N#Cc1ccc[c]n1 + benzyl radical ([CH2]c1ccccc1) | 371.4 |
| C-H | N#Cc1cccc([CH]c2ccccc2)n1 + hydrogen atom ([H]) | 352.9 |

C=CC(OC(=O)CCC)C1CCC1:

| bond | radicals formed | bond dissociation enthalpy (kJ/mol) |
| --- | --- | --- |
| C-H | [CH]=CC(OC(=O)CCC)C1CCC1 + hydrogen atom ([H]) | 467.2 |
| C-H | C=[C]C(OC(=O)CCC)C1CCC1 + hydrogen atom ([H]) | 457.8 |
| C-H | [CH2]CCC(=O)OC(C=C)C1CCC1 + hydrogen atom ([H]) | 426.3 |
| C-H | C=CC(OC(=O)CCC)C1[CH]CC1 + hydrogen atom ([H]) | 421.1 |
| C-O | C=CC([O])C1CCC1 + CCC[C]=O | 419.1 |
| C-H | C=CC(OC(=O)CCC)C1C[CH]C1 + hydrogen atom ([H]) | 417.4 |
| C-H | C=CC(OC(=O)C[CH]C)C1CCC1 + hydrogen atom ([H]) | 416.7 |
| C-H | C=CC(OC(=O)CCC)[C]1CCC1 + hydrogen atom ([H]) | 415.3 |
| C-C | vinyl radical ([CH]=C) + CCCC(=O)O[CH]C1CCC1 | 410.4 |
| C-H | C=CC(OC(=O)[CH]CC)C1CCC1 + hydrogen atom ([H]) | 394.9 |
| C-C | C=CC(O[C]=O)C1CCC1 + [CH2]CC | 389.5 |
| C-C | [CH2]CC(=O)OC(C=C)C1CCC1 + methyl radical ([CH3]) | 376.3 |
| C-C | [CH2]C(=O)OC(C=C)C1CCC1 + ethyl radical ([CH2]C) | 360.1 |
| C-H | C=C[C](OC(=O)CCC)C1CCC1 + hydrogen atom ([H]) | 353.5 |
| C-C | C=C[CH]OC(=O)CCC + [CH]1CCC1 | 317.0 |
| C-O | C=C[CH]C1CCC1 + CCCC([O])=O | 316.9 |

CN=C(CN)Cc1cccs1:

| bond | radicals formed | bond dissociation enthalpy (kJ/mol) |
| --- | --- | --- |
| C-H | CN=C(CN)Cc1cc[c]s1 + hydrogen atom ([H]) | 491.8 |
| C-H | CN=C(CN)Cc1[c]ccs1 + hydrogen atom ([H]) | 484.5 |
| C-H | CN=C(CN)Cc1c[c]cs1 + hydrogen atom ([H]) | 482.6 |
| N-H | CN=C(C[NH])Cc1cccs1 + hydrogen atom ([H]) | 417.6 |
| C-C | [CH2]C(CN)=NC + [c]1cccs1 | 410.6 |
| C-H | [CH2]N=C(CN)Cc1cccs1 + hydrogen atom ([H]) | 370.4 |
| C-H | CN=C([CH]c1cccs1)CN + hydrogen atom ([H]) | 343.9 |
| C-C | CN=[C]Cc1cccs1 + [CH2]N | 339.0 |
| C-H | CN=C([CH]N)Cc1cccs1 + hydrogen atom ([H]) | 319.3 |
| C-N | [CH2]C(Cc1cccs1)=NC + amino radical ([NH2]) | 317.7 |
| C-N | methyl radical ([CH3]) + [N]=C(CN)Cc1cccs1 | 303.2 |
| C-C | CN=[C]CN + [CH2]c1cccs1 | 300.1 |